Calculated reaction energies (gas phase, 298.15 K, ±0.6 kcal/mol):

| reaction | type | ΔH (kcal/mol) | ΔG (kcal/mol) |
| --- | --- | --- | --- |
| C=CCC=NCCC + methane, C → 1-butene, C=CCC + C=NCCC | exchange of groups with methane | 8.0 | 6.2 |
| C=CCC=NCCC + chlorine, ClCl → C=CCC=NC(Cl)CC + hydrogen chloride, Cl | chlorination of a saturated carbon | -33.3 | -32.5 |
| C=CCC=NCCC + bromine, BrBr → CCCN=CCC(Br)CBr | addition of bromine to the C=C bond | -29.8 | -17.5 |
| C=CCC=NCCC + hydrogen, [H][H] → C=CCCNCCC | hydrogenation of the C=N bond | -20.2 | -11.6 |
| C=CCC=NCCC + chlorine, ClCl → C=CC(Cl)C=NCCC + hydrogen chloride, Cl | chlorination of a saturated carbon | -28.6 | -28.2 |
| C=CCC=NCCC + water, O → CCCN=CCC(C)O | addition of water to the C=C bond | -15.6 | -3.7 |
| C=CCC=NCCC + hydrogen bromide, Br → CCCN=CCC(C)Br | addition of hydrogen bromide to the C=C bond | -19.4 | -8.6 |
| C=CCC=NCCC + hydrogen bromide, Br → CCCN=CCCCBr | addition of hydrogen bromide to the C=C bond | -17.2 | -6.1 |